Isomers of C8H10F2O2 (calculated, isolated molecules, 298.15 K, ±0.01 eV)

isomer	relative enthalpy (eV)
C=C[C@@H](C=O)OC/C=C\C(F)F	0.081
C=C[C@@H](C=O)OC/C=C/C(F)F	0.000